Relaxed molecules: computed positions (Å); atoms in the order of the SMILES, hydrogens last

30
C13H13NO2S
C -0.412 1.658 1.561
S 0.223 2.311 0.049
O -0.840 2.371 -0.909
O 0.955 3.501 0.375
C 1.420 1.101 -0.468
C 2.731 1.344 -0.070
C 3.717 0.436 -0.419
C 3.339 -0.677 -1.156
N 2.089 -0.911 -1.559
C 1.124 -0.040 -1.235
C -0.249 -0.397 -1.745
C -1.160 -0.912 -0.655
C -2.447 -0.401 -0.504
C -3.280 -0.869 0.507
C -2.832 -1.853 1.382
C -1.550 -2.373 1.235
C -0.721 -1.907 0.222
H 0.407 1.579 2.271
H -1.145 2.386 1.904
H -0.883 0.695 1.380
H 2.955 2.240 0.489
H 4.746 0.585 -0.133
H 4.072 -1.419 -1.446
H -0.098 -1.172 -2.495
H -0.709 0.467 -2.217
H -2.784 0.386 -1.165
H -4.275 -0.461 0.615
H -3.477 -2.212 2.172
H -1.196 -3.142 1.908
H 0.276 -2.313 0.107

SMILES: CS(=O)(=O)c1cccnc1Cc1ccccc1

25
C10H10F3NS
C -0.840 -2.630 -0.541
C -1.072 -1.847 -1.590
C -0.137 -0.753 -2.049
N 1.080 -0.601 -1.302
C 1.092 0.022 -0.067
C 0.059 0.636 0.533
C 0.157 1.364 1.783
C -0.886 1.883 2.511
C -0.472 2.523 3.710
C 0.881 2.487 3.881
S 1.658 1.683 2.578
C 0.244 -0.957 -3.509
F 1.059 -2.011 -3.655
F 0.871 0.104 -4.011
F -0.838 -1.177 -4.262
H -1.548 -3.392 -0.254
H 0.051 -2.519 0.062
H -1.982 -1.961 -2.166
H -0.665 0.204 -2.028
H 1.744 -1.350 -1.414
H 2.070 0.020 0.400
H -0.933 0.594 0.100
H -1.914 1.801 2.191
H -1.146 2.990 4.412
H 1.465 2.891 4.690

SMILES: C=C[C@@H](N/C=C/c1cccs1)C(F)(F)F

18
C8H7NO2
C 1.091 3.692 2.039
C 0.548 2.503 1.400
C 0.081 1.511 0.889
C -0.442 0.325 0.252
O -1.417 -0.261 0.702
C 0.277 -0.121 -0.960
C 0.185 -1.357 -1.467
C -0.670 -2.460 -0.874
O -2.043 -2.271 -1.126
C -0.278 -3.754 -1.455
N 0.085 -4.752 -1.912
H 1.527 3.431 3.002
H 1.861 4.147 1.420
H 0.302 4.421 2.210
H 0.925 0.606 -1.430
H 0.747 -1.597 -2.359
H -0.482 -2.514 0.202
H -2.294 -1.547 -0.536

SMILES: CC#CC(=O)/C=C\[C@@H](O)C#N